Bonds broken and formed, calculated (isolated molecules, 298.15 K, bond dissociation enthalpies in kJ/mol, from a machine-learned potential, ±3 kJ/mol):

CC(=O)c1cccc2ccc(C=O)cc12 + ammonia (N) → Nc1cccc2ccc(C=O)cc12 + acetaldehyde (CC=O): ΔH 37.9 kJ/mol
  broken: C-C in CC(=O)c1cccc2ccc(C=O)cc12 399.3, N-H in ammonia (N) 448.6
  formed: C-N in Nc1cccc2ccc(C=O)cc12 437.1, C-H in acetaldehyde (CC=O) 372.9

CC(=O)NCNS(=O)(=O)CS(C)(=O)=O + hydrogen chloride (Cl) → chloromethane (CCl) + CS(=O)(=O)CS(=O)(=O)NCNC=O: ΔH 60.5 kJ/mol
  broken: C-C in CC(=O)NCNS(=O)(=O)CS(C)(=O)=O 379.7, Cl-H in hydrogen chloride (Cl) 431.1
  formed: C-Cl in chloromethane (CCl) 349.7, C-H in CS(=O)(=O)CS(=O)(=O)NCNC=O 400.6

C#CCNC(=O)NCC(N)=O + water (O) → hydroxyacetylene (C#CO) + CNC(=O)NCC(N)=O: ΔH 77.3 kJ/mol
  broken: C-C in C#CCNC(=O)NCC(N)=O 486.3, O-H in water (O) 496.4
  formed: C-O in hydroxyacetylene (C#CO) 512.3, C-H in CNC(=O)NCC(N)=O 393.1